Conformers, calculated (isolated molecules, atoms numbered as in the SMILES, hydrogens last, from a machine-learned potential, ±0.4 kJ/mol)

CP(C)CC[C@H](Br)[Si](C)(C)C:

conformer	shape	energy above the lowest (kJ/mol)
1	C1-P2-C4-C5 -80°; P2-C4-C5-C6 -66°; C4-C5-C6-Br7 -66°; C5-C6-Si8-C9 -63°	0.00
2	C1-P2-C4-C5 -178°; P2-C4-C5-C6 -179°; C4-C5-C6-Br7 -65°; C5-C6-Si8-C9 -60°	0.38
3	C1-P2-C4-C5 77°; P2-C4-C5-C6 -176°; C4-C5-C6-Br7 69°; C5-C6-Si8-C9 -45°	3.48
4	C1-P2-C4-C5 -79°; P2-C4-C5-C6 -180°; C4-C5-C6-Br7 67°; C5-C6-Si8-C9 -161°	3.82
5	C1-P2-C4-C5 -58°; P2-C4-C5-C6 177°; C4-C5-C6-Br7 -65°; C5-C6-Si8-C9 59°	4.20

NCn1nccc1/N=N/[C@H]1CC[C@@H](F)[C@@H](C=O)[C@H]1S(N)(=O)=O:

conformer	shape	energy above the lowest (kJ/mol)
1	H23-N1-C2-N3 -62°; N1-C2-N3-N4 -92°; C6-C7-N8-N9 16°; N8-N9-C10-C11 120°; C13-C15-C16-O17 -158°; N9 on C10 axial; F14 on C13 equatorial; C16 on C15 axial; S19 on C18 equatorial; hydrogen bond N20-H···O17 2.23 Å	0.00
2	H23-N1-C2-N3 -107°; N1-C2-N3-N4 101°; C6-C7-N8-N9 -171°; N8-N9-C10-C11 136°; C13-C15-C16-O17 -155°; N9 on C10 equatorial; F14 on C13 axial; C16 on C15 equatorial; S19 on C18 axial; hydrogen bond N1-H···O22 2.23 Å; hydrogen bond N20-H···N1 2.00 Å	5.39
3	H23-N1-C2-N3 83°; N1-C2-N3-N4 -93°; C6-C7-N8-N9 13°; N8-N9-C10-C11 132°; C13-C15-C16-O17 17°; N9 on C10 axial; F14 on C13 equatorial; C16 on C15 axial; S19 on C18 equatorial; hydrogen bond N20-H···N1 2.04 Å	5.57
4	H23-N1-C2-N3 57°; N1-C2-N3-N4 -83°; C6-C7-N8-N9 5°; N8-N9-C10-C11 -171°; C13-C15-C16-O17 -174°; N9 on C10 equatorial; F14 on C13 axial; C16 on C15 equatorial; S19 on C18 axial; hydrogen bond N1-H···O22 2.16 Å	18.14
5	H23-N1-C2-N3 58°; N1-C2-N3-N4 -87°; C6-C7-N8-N9 -1°; N8-N9-C10-C11 139°; C13-C15-C16-O17 -157°; N9 on C10 equatorial; F14 on C13 axial; C16 on C15 equatorial; S19 on C18 axial	22.28

NCn1nccc1/N=N/[C@H]1CC[C@@H](F)[C@@H](C=O)[C@@H]1S(N)(=O)=O:

conformer	shape	energy above the lowest (kJ/mol)
1	H23-N1-C2-N3 -64°; N1-C2-N3-N4 -101°; C6-C7-N8-N9 4°; N8-N9-C10-C11 119°; C13-C15-C16-O17 -78°; N9 on C10 equatorial; F14 on C13 axial; C16 on C15 equatorial; S19 on C18 equatorial	0.00
2	H23-N1-C2-N3 158°; N1-C2-N3-N4 -95°; C6-C7-N8-N9 21°; N8-N9-C10-C11 108°; C13-C15-C16-O17 122°; N9 on C10 equatorial; F14 on C13 axial; C16 on C15 equatorial; S19 on C18 equatorial; hydrogen bond N1-H···O21 2.26 Å; hydrogen bond N20-H···O17 2.19 Å	7.32
3	H23-N1-C2-N3 58°; N1-C2-N3-N4 -90°; C6-C7-N8-N9 -9°; N8-N9-C10-C11 123°; C13-C15-C16-O17 160°; N9 on C10 axial; F14 on C13 equatorial; C16 on C15 axial; S19 on C18 axial	8.29
4	H23-N1-C2-N3 -61°; N1-C2-N3-N4 -97°; C6-C7-N8-N9 -8°; N8-N9-C10-C11 -91°; C13-C15-C16-O17 -92°; N9 on C10 equatorial; F14 on C13 axial; C16 on C15 equatorial; S19 on C18 equatorial	12.84
5	H23-N1-C2-N3 -75°; N1-C2-N3-N4 85°; C6-C7-N8-N9 -15°; N8-N9-C10-C11 111°; C13-C15-C16-O17 -179°; N9 on C10 axial; F14 on C13 equatorial; C16 on C15 axial; S19 on C18 axial	17.02

N#C[C@H]1CC[C@](F)(N[C@H](S)c2ccnnn2)[C@@H]1C(N)=O:

conformer	shape	energy above the lowest (kJ/mol)
1	C5-C6-N8-C9 63°; C6-N8-C9-S10 -95°; N8-C9-S10-H28 -58°; N8-C9-C11-C12 -180°; C6-C17-C18-N19 92°; hydrogen bond N8-H···N16 2.04 Å	0.00
2	C5-C6-N8-C9 75°; C6-N8-C9-S10 -150°; N8-C9-S10-H28 -69°; N8-C9-C11-C12 -147°; C6-C17-C18-N19 70°	0.67
3	C5-C6-N8-C9 71°; C6-N8-C9-S10 -142°; N8-C9-S10-H28 -70°; N8-C9-C11-C12 -123°; C6-C17-C18-N19 156°; hydrogen bond N8-H···O20 1.96 Å	4.95
4	C5-C6-N8-C9 166°; C6-N8-C9-S10 -145°; N8-C9-S10-H28 -73°; N8-C9-C11-C12 -121°; C6-C17-C18-N19 21°; hydrogen bond N19-H···N8 2.08 Å	7.74
5	C5-C6-N8-C9 58°; C6-N8-C9-S10 -98°; N8-C9-S10-H28 -66°; N8-C9-C11-C12 -175°; C6-C17-C18-N19 39°; hydrogen bond N8-H···N16 2.06 Å; hydrogen bond N19-H···N8 2.02 Å	8.53